Geometry and vibrations (computed, isolated molecules, Å, at the energy minimum)

CP(C)c1cc(C(C)(C)C)c2c(C(F)(F)F)ccnc2c1, C16H19F3NP:

Vibrational wavenumbers, cm⁻¹: 31, 40, 63, 81, 103, 110, 119, 141, 155, 179, 202, 213, 221, 230, 257, 260, 270, 271, 275, 307, 316, 335, 347, 352, 392, 408, 437, 442, 496, 509, 532, 557, 574, 592, 606, 631, 653, 686, 691, 722, 732, 782, 812, 827, 835, 858, 879, 889, 899, 920, 925, 939, 947, 963, 967, 969, 970, 1012, 1054, 1056, 1102, 1127, 1165, 1185, 1195, 1220, 1228, 1239, 1253, 1283, 1314, 1316, 1329, 1343, 1351, 1392, 1401, 1403, 1412, 1436, 1465, 1468, 1469, 1478, 1482, 1488, 1492, 1500, 1512, 1517, 1526, 1545, 1591, 1622, 1628, 3028, 3030, 3032, 3038, 3049, 3103, 3105, 3110, 3118, 3119, 3126, 3127, 3130, 3145, 3166, 3175, 3206, 3206, 3209
Zero-point energy: 835.9 kJ/mol
Entropy at 298.15 K (vibrations below 60 cm^-1 counted as 60): 615.8 J/(mol K)
Rotational constants (GHz): 0.450, 0.203, 0.161

40
C16H19F3NP
C -3.211 2.837 -2.066
P -1.438 2.989 -1.629
C -0.700 2.503 -3.245
C -1.155 1.441 -0.705
C 0.185 1.109 -0.387
C 0.569 -0.009 0.324
C 2.035 -0.459 0.113
C 3.031 0.559 0.673
C 2.239 -0.548 -1.415
C 2.372 -1.856 0.640
C -0.490 -0.753 0.965
C -0.426 -1.628 2.095
C 0.590 -1.537 3.211
F 1.303 -2.659 3.371
F -0.049 -1.341 4.375
F 1.437 -0.518 3.078
C -1.491 -2.447 2.386
C -2.669 -2.350 1.628
N -2.866 -1.382 0.766
C -1.820 -0.559 0.473
C -2.132 0.551 -0.348
H -3.455 3.641 -2.759
H -3.829 2.961 -1.178
H -3.443 1.882 -2.539
H -1.122 1.569 -3.616
H 0.379 2.392 -3.143
H -0.886 3.297 -3.969
H 0.962 1.735 -0.810
H 2.943 0.652 1.753
H 4.048 0.241 0.438
H 2.881 1.544 0.233
H 3.255 -0.885 -1.624
H 1.543 -1.265 -1.852
H 2.094 0.408 -1.912
H 3.264 -2.211 0.124
H 2.600 -1.869 1.697
H 1.574 -2.571 0.437
H -1.460 -3.094 3.251
H -3.497 -3.023 1.809
H -3.165 0.654 -0.646

C[P@@](CCO)[C@@H]1[C@@H](C#N)[C@H]1NS(=O)(=O)c1cc(S(N)(=O)=O)ccn1, C12H17N4O5PS2:

Vibrational wavenumbers, cm⁻¹: 20, 24, 29, 56, 70, 77, 92, 97, 106, 124, 130, 137, 146, 159, 180, 199, 210, 228, 237, 250, 255, 266, 287, 294, 302, 312, 315, 329, 349, 385, 400, 416, 440, 477, 499, 505, 514, 520, 523, 580, 587, 604, 630, 642, 673, 712, 719, 755, 793, 808, 818, 836, 865, 874, 910, 916, 919, 935, 942, 961, 990, 997, 1005, 1017, 1026, 1075, 1091, 1096, 1110, 1113, 1130, 1131, 1143, 1164, 1193, 1223, 1224, 1231, 1259, 1266, 1310, 1311, 1332, 1366, 1378, 1388, 1405, 1410, 1426, 1433, 1444, 1463, 1471, 1472, 1487, 1526, 1587, 1604, 1622, 2290, 3019, 3027, 3037, 3071, 3114, 3115, 3135, 3152, 3157, 3190, 3198, 3219, 3238, 3487, 3574, 3676, 3839
Zero-point energy: 800.9 kJ/mol
Entropy at 298.15 K (vibrations below 60 cm^-1 counted as 60): 705.3 J/(mol K)
Rotational constants (GHz): 0.220, 0.195, 0.143

41
C12H17N4O5PS2
C -2.332 1.234 -1.910
P -2.725 1.078 -0.124
C -3.108 -0.733 -0.053
C -2.888 -1.338 1.327
O -3.391 -0.524 2.381
C -1.018 0.997 0.510
C -0.787 1.216 1.995
C 0.210 0.387 2.612
N 1.023 -0.307 3.057
C -0.344 2.250 0.981
N 1.064 2.388 0.751
S 1.628 2.630 -0.774
O 2.851 3.346 -0.626
O 0.570 3.102 -1.603
C 1.996 0.963 -1.302
C 2.057 -0.071 -0.384
C 2.196 -1.356 -0.891
S 1.925 -2.723 0.200
N 2.747 -2.334 1.529
O 0.527 -2.664 0.491
O 2.527 -3.874 -0.385
C 2.363 -1.546 -2.251
C 2.362 -0.414 -3.068
N 2.150 0.821 -2.616
H -1.886 2.210 -2.097
H -3.255 1.158 -2.485
H -1.639 0.462 -2.246
H -2.492 -1.275 -0.776
H -4.151 -0.852 -0.361
H -1.823 -1.448 1.523
H -3.328 -2.337 1.370
H -4.339 -0.428 2.265
H -0.365 0.255 0.064
H -1.651 1.434 2.605
H -0.934 3.157 0.959
H 1.586 2.941 1.417
H 1.959 0.109 0.674
H 2.216 -1.925 2.289
H 3.515 -2.943 1.751
H 2.477 -2.538 -2.663
H 2.509 -0.509 -4.135

C[P@@](CCO)[C@@H]1[C@H](C#N)[C@H]1NS(=O)(=O)c1cc(S(N)(=O)=O)ccn1, C12H17N4O5PS2:

Vibrational wavenumbers, cm⁻¹: 38, 47, 59, 73, 81, 95, 107, 115, 124, 136, 140, 149, 169, 180, 189, 207, 213, 220, 238, 243, 277, 286, 289, 318, 328, 339, 369, 379, 385, 415, 443, 459, 473, 486, 500, 539, 547, 570, 582, 599, 604, 629, 631, 667, 689, 711, 716, 734, 752, 796, 804, 838, 872, 880, 901, 904, 913, 941, 943, 989, 994, 999, 1005, 1032, 1044, 1094, 1104, 1107, 1116, 1119, 1134, 1162, 1166, 1202, 1206, 1232, 1236, 1266, 1272, 1302, 1308, 1325, 1330, 1341, 1354, 1383, 1402, 1426, 1435, 1447, 1466, 1471, 1475, 1482, 1488, 1533, 1597, 1603, 1621, 2288, 3010, 3028, 3040, 3059, 3078, 3125, 3135, 3149, 3165, 3193, 3194, 3219, 3226, 3431, 3539, 3592, 3710
Zero-point energy: 806.1 kJ/mol
Entropy at 298.15 K (vibrations below 60 cm^-1 counted as 60): 682.8 J/(mol K)
Rotational constants (GHz): 0.251, 0.181, 0.134

41
C12H17N4O5PS2
C 0.597 1.505 3.853
P 0.376 2.595 2.394
C 1.812 2.116 1.331
C 2.235 0.684 1.041
O 1.554 0.231 -0.121
C -1.166 1.901 1.670
C -1.593 0.456 1.448
C -0.750 -0.680 1.691
N -0.109 -1.626 1.876
C -1.290 1.360 0.280
N -2.418 1.737 -0.535
S -3.054 0.536 -1.472
O -3.836 1.178 -2.468
O -3.599 -0.452 -0.600
C -1.597 -0.201 -2.193
C -1.176 -1.446 -1.749
C 0.052 -1.885 -2.227
S 0.740 -3.390 -1.600
N 1.583 -2.823 -0.300
O 1.716 -3.859 -2.527
O -0.349 -4.197 -1.169
C 0.762 -1.119 -3.137
C 0.220 0.105 -3.520
N -0.929 0.578 -3.039
H 0.648 0.444 3.614
H 1.511 1.798 4.369
H -0.236 1.671 4.535
H 1.711 2.648 0.382
H 2.633 2.616 1.854
H 3.313 0.671 0.861
H 2.029 0.026 1.889
H 1.686 -0.723 -0.202
H -2.021 2.496 1.969
H -2.641 0.251 1.613
H -0.359 1.148 -0.231
H -2.249 2.554 -1.110
H -1.764 -2.026 -1.054
H 2.466 -3.313 -0.230
H 1.040 -2.850 0.561
H 1.711 -1.459 -3.524
H 0.741 0.740 -4.224

N#Cc1ccc(CC(=O)CCF)cc1, C11H10FNO:

Vibrational wavenumbers, cm⁻¹: 19, 27, 42, 58, 102, 124, 147, 214, 257, 305, 376, 396, 408, 429, 479, 517, 548, 558, 655, 679, 714, 774, 781, 836, 857, 862, 872, 932, 978, 994, 1001, 1042, 1059, 1101, 1125, 1149, 1200, 1214, 1221, 1229, 1258, 1270, 1303, 1320, 1348, 1378, 1417, 1445, 1475, 1481, 1524, 1547, 1612, 1660, 1773, 2281, 3063, 3066, 3074, 3124, 3129, 3137, 3184, 3184, 3210, 3211
Zero-point energy: 489.0 kJ/mol
Entropy at 298.15 K (vibrations below 60 cm^-1 counted as 60): 482.4 J/(mol K)
Rotational constants (GHz): 1.659, 0.305, 0.283

24
C11H10FNO
N -1.828 -4.852 2.166
C -1.394 -3.811 1.901
C -0.857 -2.523 1.572
C 0.393 -2.424 0.962
C 0.906 -1.174 0.647
C 0.187 -0.015 0.934
C 0.718 1.348 0.569
C -0.093 1.942 -0.565
O -0.806 2.906 -0.404
C 0.036 1.293 -1.930
C 0.963 2.111 -2.801
F 2.234 2.118 -2.233
C -1.065 -0.126 1.543
C -1.588 -1.369 1.863
H 0.955 -3.321 0.745
H 1.878 -1.097 0.179
H 1.757 1.270 0.245
H 0.654 2.029 1.415
H -0.950 1.278 -2.394
H 0.410 0.272 -1.851
H 0.625 3.144 -2.866
H 1.051 1.684 -3.798
H -1.630 0.769 1.765
H -2.555 -1.454 2.337